Vibrations, calculated (gas phase, harmonic):

CCC[C@@H](OC(C)=O)C(N)=O, C7H13NO3

Harmonic vibrations (cm^-1): 48, 48, 53, 75, 87, 101, 141, 212, 240, 261, 267, 305, 344, 362, 511, 527, 545, 606, 647, 654, 748, 762, 835, 862, 918, 953, 990, 1029, 1062, 1072, 1087, 1114, 1139, 1160, 1267, 1272, 1303, 1332, 1341, 1366, 1406, 1414, 1419, 1422, 1480, 1485, 1489, 1501, 1509, 1517, 1611, 1770, 1810, 3033, 3037, 3057, 3065, 3070, 3100, 3106, 3114, 3118, 3140, 3183, 3614, 3758
Zero-point energy: 127.1 kcal/mol
Entropy at 298.15 K (vibrations below 60 cm^-1 counted as 60): 480.5 J/(mol K)
Rotational constants (GHz): 1.191, 0.821, 0.599

N#C[C@@H]1CN[C@@H](NC(=O)c2ccccn2)[C@H](Cl)C1, C12H13ClN4O

Harmonic vibrations (cm^-1): 31, 33, 55, 72, 96, 117, 148, 155, 188, 207, 240, 274, 302, 357, 398, 410, 412, 448, 458, 479, 548, 592, 627, 628, 637, 700, 713, 721, 739, 762, 800, 833, 837, 896, 902, 928, 933, 944, 988, 991, 1015, 1024, 1062, 1073, 1087, 1100, 1112, 1139, 1162, 1170, 1196, 1227, 1252, 1266, 1289, 1304, 1309, 1324, 1331, 1368, 1373, 1390, 1401, 1416, 1469, 1476, 1495, 1501, 1506, 1547, 1619, 1642, 1741, 2288, 3046, 3051, 3061, 3071, 3115, 3119, 3140, 3182, 3198, 3214, 3225, 3541, 3578
Zero-point energy: 154.1 kcal/mol
Entropy at 298.15 K (vibrations below 60 cm^-1 counted as 60): 532.0 J/(mol K)
Rotational constants (GHz): 0.982, 0.188, 0.169

N#C[C@@H]1CN[C@H](NC(=O)c2ccccn2)[C@H](Cl)C1, C12H13ClN4O

Harmonic vibrations (cm^-1): 24, 32, 60, 77, 103, 117, 148, 165, 176, 228, 256, 283, 318, 342, 363, 406, 409, 449, 480, 486, 523, 528, 559, 592, 628, 687, 709, 737, 762, 788, 823, 836, 877, 918, 927, 935, 949, 988, 990, 1015, 1022, 1023, 1045, 1062, 1111, 1113, 1143, 1160, 1166, 1173, 1184, 1192, 1248, 1265, 1289, 1292, 1307, 1316, 1325, 1354, 1372, 1386, 1396, 1424, 1469, 1496, 1499, 1509, 1511, 1557, 1619, 1642, 1729, 2294, 2993, 3056, 3065, 3076, 3111, 3113, 3125, 3182, 3198, 3214, 3225, 3539, 3570
Zero-point energy: 154.2 kcal/mol
Entropy at 298.15 K (vibrations below 60 cm^-1 counted as 60): 531.4 J/(mol K)
Rotational constants (GHz): 0.562, 0.220, 0.205

CC#C[C@@H]1O[C@@H]1C#N, C6H5NO

Harmonic vibrations (cm^-1): 13, 61, 116, 178, 219, 305, 323, 433, 499, 568, 605, 742, 843, 893, 969, 1056, 1057, 1076, 1134, 1190, 1276, 1379, 1419, 1438, 1488, 1490, 2300, 2327, 3054, 3132, 3134, 3161, 3171
Zero-point energy: 58.7 kcal/mol
Entropy at 298.15 K (vibrations below 60 cm^-1 counted as 60): 381.5 J/(mol K)
Rotational constants (GHz): 3.251, 1.381, 1.034

O=C(CCCO)c1nnno1, C5H7N3O3

Harmonic vibrations (cm^-1): 55, 66, 78, 125, 160, 200, 248, 270, 325, 372, 475, 513, 603, 613, 691, 716, 764, 862, 908, 932, 971, 990, 1043, 1064, 1082, 1107, 1143, 1213, 1234, 1292, 1304, 1363, 1388, 1410, 1421, 1452, 1468, 1490, 1528, 1563, 1776, 3019, 3052, 3060, 3072, 3109, 3123, 3857
Zero-point energy: 83.7 kcal/mol
Entropy at 298.15 K (vibrations below 60 cm^-1 counted as 60): 424.1 J/(mol K)
Rotational constants (GHz): 1.869, 0.850, 0.790